**Computed reaction enthalpies from bond strengths (isolated molecules, 298.15 K, bond dissociation enthalpies in kJ/mol, machine-learned potential, ±2 kJ/mol)**

CSC1CCCC1N + ClCl -> Cl + CSC1CCC(Cl)C1N; broken H-C in CSC1CCCC1N 408, Cl-Cl in ClCl 242; formed H-Cl in Cl 431, C-Cl in CSC1CCC(Cl)C1N 351; ΔH 650 - 782 = -132 kJ/mol